Calculated proton affinities (gas phase, 298.15 K, ±0.5 kcal/mol):

**CC(=O)CC(C)CS(C)(=O)=O**

ion formed	atom	proton affinity (kcal/mol)
CC(=[OH+])CC(C)CS(C)(=O)=O	O	212.7

**C=COCC(=C)N(C)C**

ion formed	atom	proton affinity (kcal/mol)
C=COCC(=C)[NH+](C)C	N	225.2

**CC(=O)CC(=O)Nc1cccc(C#N)c1**

ion formed	atom	proton affinity (kcal/mol)
CC(=O)CC(=[OH+])Nc1cccc(C#N)c1	O	209.6
CC(=O)CC(=O)Nc1cccc(C#[NH+])c1	N	200.4